**Bond strengths of CS(=O)C1C=CC(CC#N)C=C1 (calculated, isolated molecules, 298.15 K, some bonds left out, ±2 kJ/mol)**

bond: radicals formed | bond dissociation enthalpy (kJ/mol)
- C-S: C[S]=O + N#CCC1C=C[CH]C=C1 | 133.7
- C-S: methyl radical ([CH3]) + N#CCC1C=CC([S]=O)C=C1 | 229.8
- C-C: CS(=O)C1C=C[CH]C=C1 + [CH2]C#N | 238.4
- C-H: CS(=O)[C]1C=CC(CC#N)C=C1 + hydrogen atom ([H]) | 324.7
- C-H: CS(=O)C1C=CC([CH]C#N)C=C1 + hydrogen atom ([H]) | 391.8
- C-H: [CH2]S(=O)C1C=CC(CC#N)C=C1 + hydrogen atom ([H]) | 420.1
- C-H: CS(=O)C1C=[C]C(CC#N)C=C1 + hydrogen atom ([H]) | 463.2
- C-H: CS(=O)C1[C]=CC(CC#N)C=C1 + hydrogen atom ([H]) | 465.7
- C-C: [CH2]C1C=CC(S(C)=O)C=C1 + [C]#N | 510.9